**Electron affinities of radicals (computed, gas phase, 298.15 K, from a machine-learned potential, ±0.03 eV)**

{"radical": "CS(=O)(=O)[CH]Cc1cccc(C2CC2)c1", "anion": "CS(=O)(=O)[CH-]Cc1cccc(C2CC2)c1", "electron_affinity_ev": 2.097}
{"radical": "CS(=O)(=O)[CH]Cc1cccc(CO)c1", "anion": "CS(=O)(=O)[CH-]Cc1cccc(CO)c1", "electron_affinity_ev": 2.207}
{"radical": "CS(=O)(=O)[CH]Cc1cccc(S)c1", "anion": "CS(=O)(=O)[CH-]Cc1cccc(S)c1", "electron_affinity_ev": 2.207}
{"radical": "CS(=O)(=O)[CH]Cc1cccc(Cl)c1", "anion": "CS(=O)(=O)[CH-]Cc1cccc(Cl)c1", "electron_affinity_ev": 2.253}
{"radical": "[CH2]S(=O)(=O)CCc1cccc(C2CC2)c1", "anion": "[CH2-]S(=O)(=O)CCc1cccc(C2CC2)c1", "electron_affinity_ev": 2.265}
{"radical": "CS(=O)(=O)[CH]Cc1cccc(Br)c1", "anion": "CS(=O)(=O)[CH-]Cc1cccc(Br)c1", "electron_affinity_ev": 2.267}
{"radical": "CS(=O)(=O)[CH]Cc1cccc(C(=O)O)c1", "anion": "CS(=O)(=O)[CH-]Cc1cccc(C(=O)O)c1", "electron_affinity_ev": 2.307}
{"radical": "[CH2]S(=O)(=O)CCc1cccc(S)c1", "anion": "[CH2-]S(=O)(=O)CCc1cccc(S)c1", "electron_affinity_ev": 2.372}
{"radical": "[CH2]S(=O)(=O)CCc1cccc(CO)c1", "anion": "[CH2-]S(=O)(=O)CCc1cccc(CO)c1", "electron_affinity_ev": 2.383}
{"radical": "[CH2]S(=O)(=O)CCc1cccc(Cl)c1", "anion": "[CH2-]S(=O)(=O)CCc1cccc(Cl)c1", "electron_affinity_ev": 2.405}
{"radical": "[CH2]S(=O)(=O)CCc1cccc(Br)c1", "anion": "[CH2-]S(=O)(=O)CCc1cccc(Br)c1", "electron_affinity_ev": 2.419}
{"radical": "CS(=O)(=O)[CH]Cc1cccc(C#N)c1", "anion": "CS(=O)(=O)[CH-]Cc1cccc(C#N)c1", "electron_affinity_ev": 2.431}
{"radical": "CS(=O)(=O)[CH]Cc1cccc(C(N)=O)c1", "anion": "CS(=O)(=O)[CH-]Cc1cccc(C(N)=O)c1", "electron_affinity_ev": 2.436}
{"radical": "[CH2]S(=O)(=O)CCc1cccc(C(N)=O)c1", "anion": "[CH2-]S(=O)(=O)CCc1cccc(C(N)=O)c1", "electron_affinity_ev": 2.444}
{"radical": "CS(=O)(=O)[CH]Cc1cccc([N+](=O)[O-])c1", "anion": "CS(=O)(=O)[CH-]Cc1cccc([N+](=O)[O-])c1", "electron_affinity_ev": 2.449}
{"radical": "[CH2]S(=O)(=O)CCc1cccc(C(=O)O)c1", "anion": "[CH2-]S(=O)(=O)CCc1cccc(C(=O)O)c1", "electron_affinity_ev": 2.526}
{"radical": "CS(=O)(=O)CCc1cccc(C[O])c1", "anion": "CS(=O)(=O)CCc1cccc(C[O-])c1", "electron_affinity_ev": 2.536}
{"radical": "[CH2]S(=O)(=O)CCc1cccc([N+](=O)[O-])c1", "anion": "[CH2-]S(=O)(=O)CCc1cccc([N+](=O)[O-])c1", "electron_affinity_ev": 2.539}
{"radical": "CS(=O)(=O)[CH]Cc1cccc(S(C)(=O)=O)c1", "anion": "CS(=O)(=O)[CH-]Cc1cccc(S(C)(=O)=O)c1", "electron_affinity_ev": 2.548}
{"radical": "[CH2]S(=O)(=O)CCc1cccc(C#N)c1", "anion": "[CH2-]S(=O)(=O)CCc1cccc(C#N)c1", "electron_affinity_ev": 2.551}
{"radical": "[CH2]S(=O)(=O)c1cccc(CCS(C)(=O)=O)c1", "anion": "[CH2-]S(=O)(=O)c1cccc(CCS(C)(=O)=O)c1", "electron_affinity_ev": 2.612}
{"radical": "[CH2]S(=O)(=O)CCc1cccc(S(C)(=O)=O)c1", "anion": "[CH2-]S(=O)(=O)CCc1cccc(S(C)(=O)=O)c1", "electron_affinity_ev": 2.691}
{"radical": "CS(=O)(=O)CCc1cccc([S])c1", "anion": "CS(=O)(=O)CCc1cccc([S-])c1", "electron_affinity_ev": 2.773}
{"radical": "CS(=O)(=O)CCc1cccc(C([NH])=O)c1", "anion": "CS(=O)(=O)CCc1cccc(C([NH-])=O)c1", "electron_affinity_ev": 3.315}
{"radical": "CS(=O)(=O)CCc1cccc(C([O])=O)c1", "anion": "CS(=O)(=O)CCc1cccc(C(=O)[O-])c1", "electron_affinity_ev": 3.952}